Calculated forces (eV/Å, ±0.009) and positions (Å), distorted molecules. Atoms in the order of the SMILES, hydrogens last

# C#CC[C@H](C=C)O/C=C/CC(=O)O

Energy above the relaxed shape: 9.305 eV

Forces:
C1 0.674 3.933 7.759
C2 -0.929 -1.834 -4.635
C3 -2.805 -7.048 -3.119
C4 3.756 -8.232 -8.120
C5 1.059 8.981 8.619
C6 -1.391 -0.825 -1.955
O7 4.194 3.142 0.924
C8 -5.235 4.693 -5.317
C9 1.996 -3.840 5.528
C10 -9.869 -4.516 3.474
C11 -14.781 1.877 -0.181
O12 6.138 5.375 -0.686
O13 11.030 -8.932 0.705
H14 0.011 -0.746 -1.286
H15 -0.563 5.011 -0.719
H16 0.543 0.733 0.149
H17 -2.273 -0.012 1.294
H18 -0.326 -1.927 0.616
H19 0.619 -0.147 -0.175
H20 0.180 -0.855 1.135
H21 -0.063 -0.805 0.524
H22 3.325 0.232 -2.263
H23 1.132 -0.172 1.308
H24 3.210 2.207 -4.017
H25 0.370 3.705 0.442

Positions:
C1 -2.469 -0.217 -3.498
C2 -2.349 0.363 -2.338
C3 -2.482 1.145 -0.964
C4 -1.377 0.823 -0.119
C5 -1.507 1.207 1.108
C6 -1.713 0.770 2.359
O7 -0.270 1.099 -0.997
C8 1.170 0.769 -0.533
C9 1.316 -0.152 0.291
C10 2.978 -0.500 0.511
C11 2.952 -2.145 0.528
O12 1.892 -3.074 0.588
O13 4.076 -2.368 0.677
H14 -2.501 -0.739 -4.384
H15 -2.675 2.072 -1.211
H16 -3.413 0.653 -0.589
H17 -1.078 -0.271 -0.276
H18 -1.352 2.401 1.035
H19 -2.051 1.406 3.173
H20 -2.042 -0.248 2.282
H21 1.793 1.385 -1.196
H22 0.374 -0.457 1.051
H23 3.001 -0.097 1.485
H24 3.499 -0.008 -0.138
H25 4.085 -3.510 0.640

# CC(C)(C)C(=S)CCC(=O)O

Energy above the relaxed shape: 0.381 eV

Forces:
C1 -0.848 1.035 0.826
C2 0.048 -1.278 -0.586
C3 -1.497 1.297 0.464
C4 -1.095 -0.951 0.438
C5 1.045 1.024 0.011
S6 -0.170 -0.103 -0.101
C7 -2.784 0.959 -0.275
C8 -1.041 -2.075 1.780
C9 1.761 1.354 -1.228
O10 -1.087 -0.671 1.069
O11 -0.127 -0.393 0.193
H12 0.003 -0.174 -0.439
H13 0.147 -0.321 0.359
H14 0.203 -0.397 -0.230
H15 0.189 -0.052 -0.063
H16 0.876 -0.958 -0.115
H17 0.439 0.240 0.045
H18 -0.086 0.273 -0.470
H19 0.269 0.437 0.361
H20 0.929 0.256 -0.362
H21 0.643 0.359 -0.506
H22 1.226 -0.836 -0.343
H23 0.749 1.136 -0.447
H24 0.216 -0.220 -0.363
H25 -0.009 0.059 -0.019

Positions:
C1 0.986 0.441 -1.660
C2 -0.504 0.177 -1.264
C3 -1.078 -0.770 -2.346
C4 -1.303 1.480 -1.259
C5 -0.545 -0.509 0.116
S6 -0.753 -2.092 0.374
C7 -0.216 0.446 1.261
C8 0.248 -0.143 2.524
C9 1.575 -0.807 2.377
O10 2.363 -0.543 1.470
O11 1.904 -1.598 3.396
H12 1.436 1.115 -0.912
H13 0.989 0.935 -2.645
H14 1.553 -0.471 -1.646
H15 -1.082 -0.253 -3.306
H16 -0.567 -1.687 -2.411
H17 -2.132 -1.037 -2.136
H18 -1.306 1.878 -2.256
H19 -0.897 2.213 -0.593
H20 -2.364 1.272 -0.946
H21 0.434 1.236 0.958
H22 -1.201 1.010 1.485
H23 -0.458 -0.968 2.881
H24 0.276 0.590 3.347
H25 2.790 -1.937 3.210